Computed isomers of C3H4N2O (isolated molecules, 298.15 K, ±0.013 eV)

| isomer | relative enthalpy (eV) |
| --- | --- |
| Cc1cnno1 | 1.405 |
| Cc1ncno1 | 0.717 |
| Cc1nnco1 | 0.458 |
| Nc1ncco1 | 0.000 |